Proton affinities of CC(=O)OC=NC(=O)CF (computed, isolated molecules, 298.15 K, machine-learned potential, ±0.02 eV)

ion formed,atom,proton affinity (eV)
CC(=O)OC=[NH+]C(=O)CF,N,9.245
CC(=O)OC=NC(=[OH+])CF,O,8.743